Conformers (computed, gas phase, atoms numbered as in the SMILES, hydrogens last, ±0.4 kJ/mol)

CC/N=C/C[N+](=O)[O-]

{"conformer": "1", "shape": "C1-C2-N3-C4 120°; N3-C4-C5-N6 128°; C4-C5-N6-O7 56°", "energy_above_the_lowest_kj_per_mol": 0.00}
{"conformer": "2", "shape": "C1-C2-N3-C4 -118°; N3-C4-C5-N6 130°; C4-C5-N6-O7 52°", "energy_above_the_lowest_kj_per_mol": 0.23}

16
CC/N=C/C[N+](=O)[O-] conformer 1, 0.00 kJ/mol
C 1.2527 -1.6013 1.6390
C 1.1497 -0.1091 1.3780
N 0.8203 0.1227 -0.0200
C -0.2527 0.7458 -0.2650
C -0.6315 1.0213 -1.6886
N -2.0304 0.5555 -1.9434
O -2.8990 1.0159 -1.2173
O -2.2086 -0.2425 -2.8462
H 1.9788 -2.0535 0.9671
H 1.5627 -1.7856 2.6661
H 0.2907 -2.0849 1.4779
H 2.1147 0.3634 1.5626
H 0.4129 0.3510 2.0465
H -0.9330 1.1113 0.5084
H -0.6483 2.0912 -1.8890
H 0.0210 0.4988 -2.3763

16
CC/N=C/C[N+](=O)[O-] conformer 2, 0.23 kJ/mol
C -0.9511 1.7565 -1.8845
C -1.3394 0.7835 -0.7849
N -0.2327 0.6233 0.1457
C 0.2618 -0.5355 0.2580
C 1.4357 -0.7460 1.1653
N 1.1860 -1.9037 2.0802
O 0.8481 -2.9542 1.5548
O 1.3435 -1.7263 3.2750
H -0.1249 1.3597 -2.4728
H -1.7937 1.9329 -2.5505
H -0.6390 2.7061 -1.4551
H -1.6487 -0.1779 -1.2106
H -2.1774 1.1878 -0.2171
H -0.1114 -1.4093 -0.2817
H 2.3228 -1.0225 0.5975
H 1.6202 0.1254 1.7805

CC(C)(C)[C@@H]1CC[C@@H]2CCCC[C@@H]21

{"conformer": "1", "shape": "C1-C2-C5-C6 53°; C7 on C8 axial; C5 on C13 equatorial", "energy_above_the_lowest_kj_per_mol": 0.00}
{"conformer": "2", "shape": "C1-C2-C5-C6 -73°", "energy_above_the_lowest_kj_per_mol": 16.54}
{"conformer": "3", "shape": "C1-C2-C5-C6 52°", "energy_above_the_lowest_kj_per_mol": 27.10}

CC(C)(C)[C@@H]1CC[C@@H]2CCCC[C@H]21

{"conformer": "1", "shape": "C1-C2-C5-C6 175°; C7 on C8 equatorial; C5 on C13 equatorial", "energy_above_the_lowest_kj_per_mol": 0.00}
{"conformer": "2", "shape": "C1-C2-C5-C6 54°", "energy_above_the_lowest_kj_per_mol": 21.67}